Bond lengths and angles, calculated (gas phase, atoms numbered as in the SMILES, hydrogens last):

**C=C(/C=C/C=O)c1ccco1**

bond: length (Å)
C1=C2: 1.344
C2-C3: 1.469
C3=C4: 1.341
C4-C5: 1.465
C5=O6: 1.211
C2-C7: 1.454
C7:C8: 1.364
C8:C9: 1.429
C9:C10: 1.354
C10:O11: 1.359
O11:C7: 1.362

angle: value (degrees)
C1-C2-C3: 122.0
C1-C2-C7: 122.1
C3-C2-C7: 115.9
C2-C3-C4: 125.2
C3-C4-C5: 120.0
C4-C5-O6: 124.1
C2-C7-C8: 132.3
C2-C7-O11: 117.8
C8-C7-O11: 109.9
C7-C8-C9: 106.5
C8-C9-C10: 105.9
C9-C10-O11: 110.8
C10-O11-C7: 107.0

**C=C(/C=C\C=O)c1ccco1**

bond: length (Å)
C1=C2: 1.343
C2-C3: 1.473
C3=C4: 1.343
C4-C5: 1.471
C5=O6: 1.213
C2-C7: 1.453
C7:C8: 1.363
C8:C9: 1.429
C9:C10: 1.355
C10:O11: 1.359
O11:C7: 1.362

angle: value (degrees)
C1-C2-C3: 122.1
C1-C2-C7: 122.3
C3-C2-C7: 115.5
C2-C3-C4: 126.0
C3-C4-C5: 124.7
C4-C5-O6: 122.4
C2-C7-C8: 131.9
C2-C7-O11: 118.1
C8-C7-O11: 110.0
C7-C8-C9: 106.4
C8-C9-C10: 105.9
C9-C10-O11: 110.8
C10-O11-C7: 106.9

**OCC[C@@H](CC1CCCC1)N1CCCCC1**

bond: length (Å)
O1-C2: 1.414
C2-C3: 1.522
C3-C4: 1.528
C4-C5: 1.533
C5-C6: 1.522
C6-C7: 1.528
C7-C8: 1.527
C8-C9: 1.544
C9-C10: 1.545
C4-N11: 1.479
N11-C12: 1.460
C12-C13: 1.521
C13-C14: 1.524
C14-C15: 1.523
C15-C16: 1.521
C10-C6: 1.534
C16-N11: 1.463

angle: value (degrees)
O1-C2-C3: 112.9
C2-C3-C4: 113.3
C3-C4-C5: 112.5
C3-C4-N11: 110.7
C5-C4-N11: 113.7
C4-C5-C6: 114.7
C5-C6-C7: 113.7
C5-C6-C10: 114.7
C7-C6-C10: 102.4
C6-C7-C8: 103.3
C7-C8-C9: 104.6
C8-C9-C10: 105.8
C9-C10-C6: 105.6
C4-N11-C12: 112.9

**C#CCC[C@@H](N)O**

bond: length (Å)
C1#C2: 1.206
C2-C3: 1.463
C3-C4: 1.529
C4-C5: 1.514
C5-N6: 1.438
C5-O7: 1.431

angle: value (degrees)
C1-C2-C3: 178.4
C2-C3-C4: 112.3
C3-C4-C5: 113.0
C4-C5-N6: 109.8
C4-C5-O7: 105.9
N6-C5-O7: 114.3

**CC/N=C/C=C/CF**

bond: length (Å)
C1-C2: 1.519
C2-N3: 1.451
N3=C4: 1.273
C4-C5: 1.457
C5=C6: 1.337
C6-C7: 1.487
C7-F8: 1.391

angle: value (degrees)
C1-C2-N3: 109.9
C2-N3-C4: 117.2
N3-C4-C5: 121.1
C4-C5-C6: 122.6
C5-C6-C7: 123.2
C6-C7-F8: 109.7